Acidities (calculated, gas phase, 298.15 K, ±2 kJ/mol)

CC(=O)Nc1cc(CO)on1:

ion formed,atom,deprotonation enthalpy (kJ/mol)
CC(=O)[N-]c1cc(CO)on1,N,1431.0
CC(=O)Nc1cc(C[O-])on1,O,1504.9
[CH2-]C(=O)Nc1cc(CO)on1,C,1509.5

CC(=O)Nc1cc(Cl)no1:

ion formed,atom,deprotonation enthalpy (kJ/mol)
CC(=O)[N-]c1cc(Cl)no1,N,1382.4
[CH2-]C(=O)Nc1cc(Cl)no1,C,1483.0

CC(=O)Nc1cc(Cl)on1:

ion formed,atom,deprotonation enthalpy (kJ/mol)
CC(=O)[N-]c1cc(Cl)on1,N,1419.6
[CH2-]C(=O)Nc1cc(Cl)on1,C,1501.1

CC(=O)Nc1cc(F)no1:

ion formed,atom,deprotonation enthalpy (kJ/mol)
CC(=O)[N-]c1cc(F)no1,N,1384.5
[CH2-]C(=O)Nc1cc(F)no1,C,1483.8